**Calculated reaction enthalpies from bond strengths (isolated molecules, 298.15 K, bond dissociation enthalpies in kcal/mol, machine-learned potential, ±0.5 kcal/mol)**

CC(=O)C(O)C(O)C=O + Cl (hydrogen chloride) → CC(=O)C(Cl)C(O)C=O + O (water); broken C-O in CC(=O)C(O)C(O)C=O 89.8, Cl-H in Cl (hydrogen chloride) 103.0; formed C-Cl in CC(=O)C(Cl)C(O)C=O 74.1, O-H in O (water) 118.6; ΔH 192.8 - 192.7 = 0.1 kcal/mol

CC1CCCC1C=O + ClCl (chlorine) → O=CC1CCCC1Cl + CCl (chloromethane); broken C-C in CC1CCCC1C=O 86.5, Cl-Cl in ClCl (chlorine) 57.8; formed C-Cl in O=CC1CCCC1Cl 82.6, C-Cl in CCl (chloromethane) 83.6; ΔH 144.3 - 166.2 = -21.9 kcal/mol

CCc1cnnnc1 + Cl (hydrogen chloride) → Clc1cnnnc1 + CC (ethane); broken C-C in CCc1cnnnc1 102.3, Cl-H in Cl (hydrogen chloride) 103.0; formed C-Cl in Clc1cnnnc1 93.4, C-H in CC (ethane) 101.0; ΔH 205.3 - 194.4 = 10.9 kcal/mol